## Calculated bonds broken and formed (isolated molecules, 298.15 K, bond dissociation enthalpies in kcal/mol, from a machine-learned potential, ±0.5 kcal/mol)

C#CCC=C=CC=O + Br (hydrogen bromide) → O=CC=C=CBr + C#CC (propyne): ΔH 7.0 kcal/mol
  broken: C-C in C#CCC=C=CC=O 65.4, Br-H in Br (hydrogen bromide) 87.2
  formed: C-Br in O=CC=C=CBr 54.1, C-H in C#CC (propyne) 91.5

C#CCC=C=CCC=O + Br (hydrogen bromide) → O=CCBr + C#CCC=C=C: ΔH 7.8 kcal/mol
  broken: C-C in C#CCC=C=CCC=O 72.1, Br-H in Br (hydrogen bromide) 87.2
  formed: C-Br in O=CCBr 61.3, C-H in C#CCC=C=C 90.2

C=C=CCC#CC + CCl (chloromethane) → C (methane) + C=C=CCC#CCCl: ΔH -0.3 kcal/mol
  broken: H-C in C=C=CCC#CC 90.9, C-Cl in CCl (chloromethane) 83.6
  formed: H-C in C (methane) 104.7, C-Cl in C=C=CCC#CCCl 70.1